# Reaction energies, computed (gas phase, 298.15 K, ±0.8 kcal/mol)

| reaction | type | heat of reaction (kcal/mol) |
| --- | --- | --- |
| CN(C)c1ccc2ccc(Cl)cc2n1 + ClCl = CN(CCl)c1ccc2ccc(Cl)cc2n1 + Cl | chlorination of a saturated carbon | -32.3 |
| CN(C)c1ccc2ccc(Cl)cc2n1 + O[N+](=O)[O-] = CN(C)c1ccc2c([N+](=O)[O-])cc(Cl)cc2n1 + O | nitration of the aromatic ring with nitric acid | -26.7 |
| CN(C)c1ccc2ccc(Cl)cc2n1 + ClCl = CN(C)c1cc(Cl)c2ccc(Cl)cc2n1 + Cl | chlorination of the aromatic ring | -29.6 |
| CN(C)c1ccc2ccc(Cl)cc2n1 + ClCl = CN(C)c1ccc2cc(Cl)c(Cl)cc2n1 + Cl | chlorination of the aromatic ring | -26.9 |
| COC(=O)c1ccc(S(C)(=O)=O)o1 + ClCl = COC(=O)c1ccc(S(=O)(=O)CCl)o1 + Cl | chlorination of a saturated carbon | -22.6 |
| COC(=O)c1ccc(S(C)(=O)=O)o1 + O = CO + CS(=O)(=O)c1ccc(C(=O)O)o1 | hydrolysis of the C(=O)-O bond | 5.4 |
| COC(=O)c1ccc(S(C)(=O)=O)o1 + C = COC=O + Cc1ccc(S(C)(=O)=O)o1 | exchange of groups with methane | 4.1 |
| COC(=O)c1ccc(S(C)(=O)=O)o1 + O[N+](=O)[O-] = COC(=O)c1cc([N+](=O)[O-])c(S(C)(=O)=O)o1 + O | nitration of the aromatic ring with nitric acid | -19.6 |
| C#Cc1cc[nH]c1C#N + ClCl = C#Cc1cc(Cl)[nH]c1C#N + Cl | chlorination of the aromatic ring | -25.7 |
| C#Cc1cc[nH]c1C#N + ClCl = C#Cc1c(Cl)c[nH]c1C#N + Cl | chlorination of the aromatic ring | -25.4 |
| C#Cc1cc[nH]c1C#N + [H][H] = C=Cc1cc[nH]c1C#N | hydrogenation of the C#C bond to C=C | -42.5 |
| COC(=O)C1CCCC(C(C)=O)N1 + CO = COC(=O)C1CCCC(C(C)(O)OC)N1 | addition of methanol to the carbonyl group | -12.1 |
| COC(=O)C1CCCC(C(C)=O)N1 + C#N = COC(=O)C1CCCC(C(C)(O)C#N)N1 | addition of hydrogen cyanide to the carbonyl group | -12.0 |
| COC(=O)C1CCCC(C(C)=O)N1 + CN = CN=C(C)C1CCCC(C(=O)OC)N1 + O | imine formation with methylamine | -1.1 |
| COC(=O)C1CCCC(C(C)=O)N1 + O = CC(=O)C1CCCC(C(=O)O)N1 + CO | hydrolysis of the C(=O)-O bond | 3.7 |
| CC(=O)ON=C[N+](=O)[O-] + C = CC + O=CON=C[N+](=O)[O-] | exchange of groups with methane | 9.5 |
| CC(=O)ON=C[N+](=O)[O-] + [H][H] = CC(=O)ONC[N+](=O)[O-] | hydrogenation of the C=N bond | -31.1 |
| CC(=O)ON=C[N+](=O)[O-] + 3 [H][H] = CC(=O)ON=CN + 2 O | reduction of the nitro group with hydrogen | -126.7 |
| CC(=O)ON=C[N+](=O)[O-] + ClCl = O=C(CCl)ON=C[N+](=O)[O-] + Cl | chlorination of a saturated carbon | -21.4 |